Conformers, computed (isolated molecules, atoms numbered as in the SMILES, hydrogens last, ±0.1 kcal/mol)

CC#C/C=C/C=C\C=C\N(C)C:

{"conformer": "1", "shape": "C4-C5-C6-C7 -180°; C6-C7-C8-C9 -180°; C8-C9-N10-C11 150°", "relative_energy_kcal_per_mol": 0.00}
{"conformer": "2", "shape": "C4-C5-C6-C7 -173°; C6-C7-C8-C9 37°; C8-C9-N10-C11 -6°", "relative_energy_kcal_per_mol": 3.13}
{"conformer": "3", "shape": "C4-C5-C6-C7 -34°; C6-C7-C8-C9 177°; C8-C9-N10-C11 -151°", "relative_energy_kcal_per_mol": 3.47}
{"conformer": "4", "shape": "C4-C5-C6-C7 171°; C6-C7-C8-C9 -38°; C8-C9-N10-C11 -152°", "relative_energy_kcal_per_mol": 3.67}

CC#C/C=C/C=C\C=C/OC(F)(F)F:

{"conformer": "1", "shape": "C4-C5-C6-C7 180°; C6-C7-C8-C9 180°; C8-C9-O10-C11 -180°; C9-O10-C11-F12 -180°", "relative_energy_kcal_per_mol": 0.00}
{"conformer": "2", "shape": "C4-C5-C6-C7 -180°; C6-C7-C8-C9 180°; C8-C9-O10-C11 -180°; C9-O10-C11-F12 -60°", "relative_energy_kcal_per_mol": 0.00}
{"conformer": "3", "shape": "C4-C5-C6-C7 -39°; C6-C7-C8-C9 173°; C8-C9-O10-C11 177°; C9-O10-C11-F12 61°", "relative_energy_kcal_per_mol": 3.32}
{"conformer": "4", "shape": "C4-C5-C6-C7 176°; C6-C7-C8-C9 -50°; C8-C9-O10-C11 162°; C9-O10-C11-F12 -61°", "relative_energy_kcal_per_mol": 3.49}
{"conformer": "5", "shape": "C4-C5-C6-C7 177°; C6-C7-C8-C9 -49°; C8-C9-O10-C11 -169°; C9-O10-C11-F12 -60°", "relative_energy_kcal_per_mol": 3.57}

CC#C/C=C/C=C/C=C/Oc1ccccc1:

{"conformer": "1", "shape": "C4-C5-C6-C7 -180°; C6-C7-C8-C9 -180°; C8-C9-O10-C11 155°; C9-O10-C11-C12 -29°", "relative_energy_kcal_per_mol": 0.00}
{"conformer": "2", "shape": "C4-C5-C6-C7 180°; C6-C7-C8-C9 180°; C8-C9-O10-C11 -155°; C9-O10-C11-C12 -153°", "relative_energy_kcal_per_mol": 0.00}
{"conformer": "3", "shape": "C4-C5-C6-C7 -180°; C6-C7-C8-C9 180°; C8-C9-O10-C11 -1°; C9-O10-C11-C12 -91°", "relative_energy_kcal_per_mol": 0.54}
{"conformer": "4", "shape": "C4-C5-C6-C7 179°; C6-C7-C8-C9 180°; C8-C9-O10-C11 3°; C9-O10-C11-C12 82°", "relative_energy_kcal_per_mol": 0.57}
{"conformer": "5", "shape": "C4-C5-C6-C7 180°; C6-C7-C8-C9 -31°; C8-C9-O10-C11 151°; C9-O10-C11-C12 154°", "relative_energy_kcal_per_mol": 2.89}

CC#C/C=C/C=C/C=C\Oc1ccccc1:

{"conformer": "1", "shape": "C4-C5-C6-C7 180°; C6-C7-C8-C9 -179°; C8-C9-O10-C11 -154°; C9-O10-C11-C12 -152°", "relative_energy_kcal_per_mol": 0.00}
{"conformer": "2", "shape": "C4-C5-C6-C7 180°; C6-C7-C8-C9 -179°; C8-C9-O10-C11 -154°; C9-O10-C11-C12 30°", "relative_energy_kcal_per_mol": 0.00}
{"conformer": "3", "shape": "C4-C5-C6-C7 180°; C6-C7-C8-C9 -3°; C8-C9-O10-C11 -159°; C9-O10-C11-C12 -148°", "relative_energy_kcal_per_mol": 2.12}
{"conformer": "4", "shape": "C4-C5-C6-C7 180°; C6-C7-C8-C9 2°; C8-C9-O10-C11 161°; C9-O10-C11-C12 -32°", "relative_energy_kcal_per_mol": 2.12}